Proton affinities (computed, isolated molecules, 298.15 K, ±0.4 kcal/mol)

COC(O)CCF:

ion formed: atom | proton affinity (kcal/mol)
C[OH+]C(O)CCF: O | 198.4
COC([OH2+])CCF: O | 194.9

OCCOCCl:

OCC[OH+]CCl: O | 189.8
[OH2+]CCOCCl: O | 189.4